**Heats of reaction (computed, isolated molecules, 298.15 K, ±0.03 eV)**

reaction: heat of reaction (eV), Gibbs energy of reaction (eV)
CNC1(C)CCCO1 + ClCl = CC1(NCCl)CCCO1 + Cl: -1.380, -1.365